Computed reaction enthalpies from bond strengths (gas phase, 298.15 K, bond dissociation enthalpies in kcal/mol, ±0.5 kcal/mol)

COCCC(C)=O + CCl -> C + CC(=O)CCOCCl: ΔH -8.7 kcal/mol
  broken: H-C in COCCC(C)=O 96.4, C-Cl in CCl 83.6
  formed: H-C in C 104.7, C-Cl in CC(=O)CCOCCl 84.0

C=CC(OC(=O)Cc1ccc(N)cc1)C(N)=O + Cl -> C=CC(Cl)C(N)=O + Nc1ccc(CC(=O)O)cc1: ΔH 1.9 kcal/mol
  broken: C-O in C=CC(OC(=O)Cc1ccc(N)cc1)C(N)=O 72.6, Cl-H in Cl 103.0
  formed: C-Cl in C=CC(Cl)C(N)=O 65.1, O-H in Nc1ccc(CC(=O)O)cc1 108.6

O=Cn1cccc1 + OO -> O + O=Cn1ccc(O)c1: ΔH -63.3 kcal/mol
  broken: H-C in O=Cn1cccc1 119.3, O-O in OO 50.1
  formed: H-O in O 118.6, C-O in O=Cn1ccc(O)c1 114.1